Computed isomers of C11H16 (gas phase, 298.15 K, ±0.2 kcal/mol):

| isomer | enthalpy above the lowest of these (kcal/mol) |
| --- | --- |
| C=CC/C=C(\CC=C)C1CC1 | 0.2 |
| C=CC/C=C(/CC=C)C1CC1 | 0.0 |